## Computed enthalpies of isomers (isolated molecules, 298.15 K)

### C11H6F3NO (±0.03 eV)

isomer: ΔH relative to the lowest isomer listed (eV)
N#Cc1ccc(C=C=COC(F)(F)F)cc1: 1.094
N#Cc1ccc(C(=C=O)CC(F)(F)F)cc1: 0.000

### C9H11Cl (±0.009 eV)

C=C[C@H]1C=C[C@H](CCl)C=C1: 0.002
C=C[C@H]1C=C[C@@H](CCl)C=C1: 0.000

### C11H10F3NO2 (±0.03 eV)

CC(=O)c1cccc(C(=O)NCC(F)(F)F)c1: 0.000
CC(=O)OC(=N)Cc1ccc(C(F)(F)F)cc1: 0.363
CC(=O)NCC(=O)c1cccc(C(F)(F)F)c1: 0.078
O=CCC(=O)NCc1ccc(C(F)(F)F)cc1: 0.427

### C19H23N3S (±0.04 eV)

C=Cc1cccc([C@@H](CNC[C@@H]2CCCS2)c2cnccn2)c1: 0.425
c1ccc(S[C@@]23CCCCC[C@@H]2NCCc2nccnc23)cc1: 0.000

### C9H13NO4 (±0.01 eV)

C=C(CO/C=C\NC(C)=O)OC(C)=O: 0.000
C=C(CO/C=C/NC(C)=O)OC(C)=O: 0.204

### C9H17NO2S (±0.01 eV)

CN(C)[C@@H]1[C@@H]2C[C@H](S(C)(=O)=O)C[C@@H]21: 0.095
CN(C)[C@H]1[C@@H]2C[C@@H](S(C)(=O)=O)C[C@@H]21: 0.007
CN(C)[C@@H]1[C@@H]2C[C@@H](S(C)(=O)=O)C[C@@H]21: 0.000